Reaction thermochemistry (computed, isolated molecules, 298.15 K, machine-learned potential, ±0.5 kcal/mol):

reaction: type | heat of reaction (kcal/mol) | ΔG (kcal/mol)
C#CCC(=O)N=C + [H][H] (hydrogen) = C#CCC(=O)NC: hydrogenation of the C=N bond | -39.6 | -31.3